**Isomers (calculated, gas phase, 298.15 K)**

C13H14N2O3 (±0.012 eV):

isomer	relative enthalpy (eV)
O=C(Cc1ccc([N+](=O)[O-])cc1)/N=C/C1CCC1	0.000
O=C(Cc1ccc([N+](=O)[O-])cc1)/N=C\C1CCC1	0.002

C8H10F2N2 (±0.02 eV):

isomer	relative enthalpy (eV)
CC(C)(c1cncnc1)C(F)F	0.131
CN(C)c1cnccc1C(F)F	0.759
FC(F)c1cc(C2CCC2)n[nH]1	1.347
C[C@H](CC(F)F)c1cccnn1	0.931
CC(C)c1nccc(C(F)F)n1	0.000
CN(C)c1cc(C(F)F)ccn1	0.380
CN(C)c1ncccc1C(F)F	0.498
C=C[C@H](N/C=C\CC#N)C(F)F	1.595

C13H20O (±0.01 eV):

isomer	relative enthalpy (eV)
C=C[C@H](C[C@@H](C=C)[C@H]1CO1)C1CCC1	0.007
C=C[C@@H](C[C@@H](C=C)C1CCC1)[C@@H]1CO1	0.017
C=C[C@H](C[C@@H](C=C)[C@@H]1CO1)C1CCC1	0.031
C=C[C@@H](C[C@@H](C=C)C1CCC1)[C@H]1CO1	0.000

C12H17OPS (±0.03 eV):

isomer	relative enthalpy (eV)
C=C[C@H](OC/C=C/c1cccs1)P(C)C	2.197
CP(C)CSC(=O)CCc1ccccc1	0.000

C9H12ClNO2 (±0.02 eV):

isomer	relative enthalpy (eV)
CC(C)(C)[C@]1(Cl)COc2cnoc21	2.784
Nc1ccc(COCOCCl)cc1	1.029
N[C@](O)(CCO)c1ccc(Cl)cc1	0.291
O[C@@H](CCCl)[C@H](O)c1ccncc1	0.609
NCC(O)(O)Cc1ccc(Cl)cc1	0.000
COc1ccc([C@](N)(O)CCl)cc1	0.576
NC[C@H](O)[C@H](O)c1ccc(Cl)cc1	0.456
CC(=O)NCC[C@H](Cl)c1ccco1	0.516
O[C@H](CCl)[C@H](O)Cc1ccncc1	0.540
COC(Cl)(Cc1ccncc1)OC	1.147
NCOCOCc1ccc(Cl)cc1	1.112
N[C@](O)(CO)Cc1ccc(Cl)cc1	0.208

C10H15Cl (±0.009 eV):

isomer	relative enthalpy (eV)
CC#C[C@@H]1CC[C@@H](CCl)CC1	0.000
CC#C[C@@H]1CC[C@H](CCl)CC1	0.069